# Bonds broken and formed (calculated, gas phase, 298.15 K, bond dissociation enthalpies in kJ/mol, machine-learned potential, ±2 kJ/mol)

CN=C(C)SC + ammonia, N -> methylamine, CN + CN=CSC
Broken: C-C in CN=C(C)SC 364.0, N-H in ammonia, N 448.6
Formed: C-N in methylamine, CN 352.4, C-H in CN=CSC 400.8
ΔH = 812.6 - 753.2 = 59.4 kJ/mol

CN=C(C)[N+](=O)[O-] + methane, C -> CN=C(C)C + O=[NH+][O-]
Broken: C-N in CN=C(C)[N+](=O)[O-] 235.0, C-H in methane, C 438.0
Formed: C-C in CN=C(C)C 363.6, N-H in O=[NH+][O-] 294.5
ΔH = 673.0 - 658.1 = 14.9 kJ/mol

CN=C(C)c1ccc(C(F)(F)F)cc1 + hydrogen chloride, Cl -> CN=C(C)c1ccc(C(F)(F)F)cc1Cl + hydrogen, [H][H]
Broken: C-H in CN=C(C)c1ccc(C(F)(F)F)cc1 468.7, Cl-H in hydrogen chloride, Cl 431.1
Formed: C-Cl in CN=C(C)c1ccc(C(F)(F)F)cc1Cl 393.1, H-H in hydrogen, [H][H] 435.4
ΔH = 899.8 - 828.5 = 71.3 kJ/mol

CN=C(C)c1ccc(F)cc1 + hydrogen peroxide, OO -> CC(=NO)c1ccc(F)cc1 + methanol, CO
Broken: N-C in CN=C(C)c1ccc(F)cc1 305.5, O-O in hydrogen peroxide, OO 209.5
Formed: N-O in CC(=NO)c1ccc(F)cc1 261.0, C-O in methanol, CO 384.1
ΔH = 515.0 - 645.1 = -130.1 kJ/mol

CN=C(C)c1cccs1 + hydrogen sulfide, S -> methanethiol, CS + CN=Cc1cccs1
Broken: C-C in CN=C(C)c1cccs1 363.7, S-H in hydrogen sulfide, S 380.5
Formed: C-S in methanethiol, CS 311.1, C-H in CN=Cc1cccs1 406.8
ΔH = 744.2 - 717.9 = 26.3 kJ/mol

CN=C(C)c1ccncc1 + water, O -> methanol, CO + CC(=N)c1ccncc1
Broken: C-N in CN=C(C)c1ccncc1 307.6, O-H in water, O 496.4
Formed: C-O in methanol, CO 384.1, N-H in CC(=N)c1ccncc1 384.6
ΔH = 804.0 - 768.7 = 35.3 kJ/mol